## Acidities of OB(O)c1ccnnn1 (calculated, gas phase, 298.15 K, ±2 kJ/mol)

ion formed,atom,deprotonation enthalpy (kJ/mol)
[O-]B(O)c1ccnnn1,O,1411.7